## Computed electron affinities of radicals (gas phase, 298.15 K, from a machine-learned potential, ±2 kJ/mol)

radical,anion,electron affinity (kJ/mol)
CC(=O)CSC(=O)C[CH]C#N,CC(=O)CSC(=O)C[CH-]C#N,190.0
[CH2]C(=O)CSC(=O)CCC#N,[CH2-]C(=O)CSC(=O)CCC#N,239.2
CC(=O)[CH]SC(=O)CCC#N,CC(=O)[CH-]SC(=O)CCC#N,251.1
CC(=O)CSC(=O)[CH]CC#N,CC(=O)CSC(=O)[CH-]CC#N,286.6